Computed enthalpies of homolysis of ON=Cc1cncnn1 (gas phase, 298.15 K, ±2 kJ/mol)

bond	radicals formed	enthalpy of homolysis (kJ/mol)
N-O	[OH] + [N]=Cc1cncnn1	268
C-C	[CH]=NO + [c]1cncnn1	456
O-H	[O]N=Cc1cncnn1 + [H]	352
C-H	ON=[C]c1cncnn1 + [H]	449
C-H	ON=Cc1[c]ncnn1 + [H]	444
C-H	ON=Cc1cn[c]nn1 + [H]	464